Calculated positions (Å), relaxed molecules. Atoms in the order of the SMILES, hydrogens last

19
C7H8O4
C 1.208 3.746 -2.087
C 1.571 2.295 -2.091
O 2.514 1.798 -2.640
O 0.657 1.585 -1.368
C 0.865 0.218 -1.291
C 0.034 -0.534 -0.622
C -0.801 -1.340 -0.027
O -0.639 -1.644 1.315
C -1.561 -2.492 1.857
C -1.263 -2.713 3.306
O -2.468 -2.971 1.236
H 0.238 3.877 -2.561
H 1.127 4.100 -1.063
H 1.965 4.306 -2.624
H 1.742 -0.143 -1.805
H -1.647 -1.809 -0.505
H -0.264 -3.132 3.412
H -2.001 -3.386 3.725
H -1.279 -1.760 3.829

Bonds of each atom but hydrogen, with their lengths:
C1: C2 1.496, H12 1.088, H13 1.086, H14 1.084
C2: C1 1.496, O3 1.199, O4 1.365
O3: C2 1.199
O4: C2 1.365, C5 1.385
C5: O4 1.385, C6 1.305, H15 1.079
C6: C5 1.305, C7 1.304
C7: C6 1.304, O8 1.386, H16 1.079
O8: C7 1.386, C9 1.365
C9: O8 1.365, C10 1.496, O11 1.199
C10: C9 1.496, H17 1.088, H18 1.083, H19 1.087
O11: C9 1.199

Double bonds: C2=O3, C5=C6, C6=C7, C9=O11

SMILES: CC(=O)OC=C=COC(C)=O

---

28
C12H15P
C 2.105 -1.635 -0.817
P 2.739 0.071 -1.096
C 2.605 0.721 0.611
C 1.232 0.784 -1.840
C 0.448 1.645 -1.247
C -0.333 2.476 -0.604
C -1.513 2.045 0.244
C -1.597 0.557 0.431
C -1.129 -0.041 1.599
C -1.163 -1.423 1.757
C -1.666 -2.226 0.740
C -2.138 -1.639 -0.431
C -2.103 -0.258 -0.581
H 1.943 -2.125 -1.775
H 2.855 -2.206 -0.269
H 1.169 -1.626 -0.256
H 3.368 0.237 1.220
H 1.622 0.529 1.040
H 2.794 1.794 0.613
H 1.008 0.472 -2.855
H -0.150 3.543 -0.684
H -1.438 2.535 1.216
H -2.431 2.416 -0.219
H -0.736 0.582 2.393
H -0.798 -1.870 2.671
H -1.694 -3.300 0.859
H -2.532 -2.257 -1.225
H -2.464 0.195 -1.496

Bonds of each atom but hydrogen, with their lengths:
C1: P2 1.841, H14 1.088, H15 1.090, H16 1.091
P2: C1 1.841, C3 1.831, C4 1.826
C3: P2 1.831, H17 1.090, H18 1.090, H19 1.090
C4: P2 1.826, C5 1.307, H20 1.085
C5: C4 1.307, C6 1.309
C6: C5 1.309, C7 1.516, H21 1.086
C7: C6 1.516, C8 1.502, H22 1.091, H23 1.093
C8: C7 1.502, C9 1.393, C13 1.394
C9: C8 1.393, C10 1.391, H24 1.083
C10: C9 1.391, C11 1.390, H25 1.081
C11: C10 1.390, C12 1.392, H26 1.081
C12: C11 1.392, C13 1.390, H27 1.081
C13: C8 1.394, C12 1.390, H28 1.083

Double bonds: C4=C5, C5=C6
Aromatic bonds: C8:C9, C8:C13, C9:C10, C10:C11, C11:C12, C12:C13

SMILES: CP(C)C=C=CCc1ccccc1

---

16
C4H8N2O2
C 1.911 0.871 -0.492
C 1.060 -0.145 -0.328
C 1.412 -1.570 -0.622
N -0.261 -0.020 0.140
C -0.926 1.131 0.416
O -0.503 2.261 0.318
N -2.226 0.934 0.934
O -2.801 -0.323 0.613
H 2.903 0.649 -0.856
H 1.638 1.888 -0.278
H 2.438 -1.641 -0.968
H 0.757 -1.981 -1.393
H 1.305 -2.190 0.270
H -0.818 -0.856 0.190
H -2.833 1.664 0.584
H -3.053 -0.671 1.473

Bonds of each atom but hydrogen, with their lengths:
C1: C2 1.335, H9 1.080, H10 1.075
C2: C1 1.335, C3 1.497, N4 1.407
C3: C2 1.497, H11 1.085, H12 1.092, H13 1.092
N4: C2 1.407, C5 1.358, H14 1.006
C5: N4 1.358, O6 1.211, N7 1.413
O6: C5 1.211
N7: C5 1.413, O8 1.419, H15 1.012
O8: N7 1.419, H16 0.961

Double bonds: C1=C2, C5=O6

SMILES: C=C(C)NC(=O)NO

---

26
C12H12N2
C -3.734 -1.531 1.709
C -3.207 -1.101 0.562
C -2.212 -1.878 -0.241
C -0.777 -1.430 -0.041
N -0.246 -1.222 1.303
C -0.423 -0.060 0.415
C 0.807 0.614 -0.065
C 2.052 -0.002 0.056
C 3.194 0.621 -0.425
C 3.099 1.875 -1.031
C 4.277 2.524 -1.527
N 5.231 3.045 -1.930
C 1.857 2.502 -1.151
C 0.722 1.869 -0.667
H -3.483 -2.506 2.107
H -4.438 -0.932 2.267
H -3.491 -0.124 0.186
H -2.274 -2.935 0.029
H -2.448 -1.804 -1.304
H -0.063 -1.908 -0.702
H -1.015 -1.234 1.968
H -1.252 0.601 0.637
H 2.115 -0.963 0.547
H 4.160 0.147 -0.331
H 1.791 3.475 -1.615
H -0.240 2.355 -0.757

Bonds of each atom but hydrogen, with their lengths:
C1: C2 1.334, H15 1.083, H16 1.080
C2: C1 1.334, C3 1.496, H17 1.085
C3: C2 1.496, C4 1.517, H18 1.093, H19 1.091
C4: C3 1.517, N5 1.460, C6 1.487, H20 1.084
N5: C4 1.460, C6 1.473, H21 1.017
C6: C4 1.487, N5 1.473, C7 1.482, H22 1.083
C7: C6 1.482, C8 1.394, C14 1.395
C8: C7 1.394, C9 1.387, H23 1.081
C9: C8 1.387, C10 1.396, H24 1.080
C10: C9 1.396, C11 1.433, C13 1.396
C11: C10 1.433, N12 1.159
N12: C11 1.159
C13: C10 1.396, C14 1.387, H25 1.080
C14: C7 1.395, C13 1.387, H26 1.082

Double bond: C1=C2
Triple bond: C11#N12
Aromatic bonds: C7:C8, C7:C14, C8:C9, C9:C10, C10:C13, C13:C14

SMILES: C=CC[C@@H]1N[C@H]1c1ccc(C#N)cc1

---

14
C3H6BrNO3
C 0.637 -2.064 -0.066
O 0.406 -0.743 -0.539
C 0.408 0.203 0.441
Br 2.244 0.619 1.080
C -0.137 1.485 -0.129
N -1.572 1.290 -0.519
O -2.280 0.673 0.262
O -1.935 1.786 -1.569
H 0.521 -2.721 -0.921
H 1.647 -2.149 0.335
H -0.092 -2.322 0.703
H -0.117 -0.115 1.340
H 0.396 1.779 -1.026
H -0.126 2.280 0.609

Bonds of each atom but hydrogen, with their lengths:
C1: O2 1.422, H9 1.084, H10 1.090, H11 1.091
O2: C1 1.422, C3 1.362
C3: O2 1.362, Br4 1.988, C5 1.505, H12 1.089
Br4: C3 1.988
C5: C3 1.505, N6 1.500, H13 1.084, H14 1.085
N6: C5 1.500, O7 1.221, O8 1.217
O7: N6 1.221
O8: N6 1.217

Double bond: N6=O7

SMILES: CO[C@@H](Br)C[N+](=O)[O-]

---

13
C6H4O3
C -1.906 -0.059 -2.081
C -1.290 -0.123 -1.048
C -0.535 -0.174 0.193
C 0.398 1.007 0.450
C 1.610 0.378 1.090
O 2.507 0.897 1.668
O 1.574 -0.992 0.889
C 0.402 -1.378 0.271
O 0.211 -2.493 -0.080
H -2.450 -0.016 -2.991
H -1.226 -0.294 1.032
H -0.012 1.779 1.092
H 0.715 1.468 -0.485

Bonds of each atom but hydrogen, with their lengths:
C1: C2 1.204, H10 1.061
C2: C1 1.204, C3 1.454
C3: C2 1.454, C4 1.527, C8 1.528, H11 1.094
C4: C3 1.527, C5 1.508, H12 1.085, H13 1.090
C5: C4 1.508, O6 1.187, O7 1.385
O6: C5 1.187
O7: C5 1.385, C8 1.380
C8: C3 1.528, O7 1.380, O9 1.184
O9: C8 1.184

Double bonds: C5=O6, C8=O9
Triple bond: C1#C2

SMILES: C#C[C@@H]1CC(=O)OC1=O

---

24
C7H13BrO2S
C 3.342 0.248 1.536
S 1.737 -0.254 2.067
O 1.898 -1.431 2.870
O 1.057 0.893 2.594
C 0.850 -0.775 0.607
C 0.267 0.330 -0.249
Br 1.628 1.090 -1.444
C -0.884 -0.161 -1.089
C -1.712 0.870 -1.881
C -2.982 0.084 -1.483
C -2.177 -0.554 -0.330
H 3.823 -0.579 1.021
H 3.876 0.484 2.454
H 3.260 1.122 0.897
H 0.030 -1.345 1.053
H 1.477 -1.465 0.042
H -0.042 1.165 0.379
H -0.554 -0.974 -1.739
H -1.677 1.844 -1.392
H -1.489 0.993 -2.936
H -3.243 -0.655 -2.239
H -3.868 0.655 -1.221
H -2.339 -1.607 -0.110
H -2.277 0.023 0.591

Bonds of each atom but hydrogen, with their lengths:
C1: S2 1.764, H12 1.087, H13 1.088, H14 1.086
S2: C1 1.764, O3 1.434, O4 1.434, C5 1.786
O3: S2 1.434
O4: S2 1.434
C5: S2 1.786, C6 1.514, H15 1.094, H16 1.090
C6: C5 1.514, Br7 1.964, C8 1.507, H17 1.090
Br7: C6 1.964
C8: C6 1.507, C9 1.541, C11 1.550, H18 1.092
C9: C8 1.541, C10 1.546, H19 1.090, H20 1.085
C10: C9 1.546, C11 1.544, H21 1.089, H22 1.086
C11: C8 1.550, C10 1.544, H23 1.088, H24 1.091

Double bonds: S2=O3, S2=O4

SMILES: CS(=O)(=O)C[C@@H](Br)C1CCC1

---

26
C12H12O2
C -0.322 -3.420 -0.358
C 0.709 -3.030 -1.414
C 0.713 -1.574 -1.701
C 0.442 -0.828 -2.801
C 0.605 0.549 -2.425
C 0.965 0.519 -1.124
O 1.298 1.495 -0.260
C 0.389 1.786 0.743
C -0.891 1.253 0.783
C -1.741 1.625 1.821
C -1.318 2.514 2.802
C -0.028 3.036 2.742
C 0.831 2.675 1.714
O 1.042 -0.750 -0.654
H -0.292 -4.491 -0.166
H -0.129 -2.899 0.578
H -1.327 -3.159 -0.687
H 0.508 -3.548 -2.352
H 1.705 -3.335 -1.086
H 0.161 -1.212 -3.766
H 0.474 1.430 -3.025
H -1.222 0.561 0.021
H -2.739 1.213 1.858
H -1.982 2.794 3.605
H 0.312 3.728 3.501
H 1.835 3.067 1.650

Bonds of each atom but hydrogen, with their lengths:
C1: C2 1.526, H15 1.088, H16 1.088, H17 1.089
C2: C1 1.526, C3 1.484, H18 1.090, H19 1.092
C3: C2 1.484, C4 1.356, O14 1.372
C4: C3 1.356, C5 1.437, H20 1.076
C5: C4 1.437, C6 1.350, H21 1.074
C6: C5 1.350, O7 1.345, O14 1.355
O7: C6 1.345, C8 1.385
C8: O7 1.385, C9 1.387, C13 1.389
C9: C8 1.387, C10 1.392, H22 1.081
C10: C9 1.392, C11 1.390, H23 1.080
C11: C10 1.390, C12 1.393, H24 1.079
C12: C11 1.393, C13 1.387, H25 1.082
C13: C8 1.389, C12 1.387, H26 1.080
O14: C3 1.372, C6 1.355

Aromatic bonds: C3:C4, C3:O14, C4:C5, C5:C6, C6:O14, C8:C9, C8:C13, C9:C10, C10:C11, C11:C12, C12:C13

SMILES: CCc1ccc(Oc2ccccc2)o1